Reaction enthalpies from bond strengths, calculated (isolated molecules, 298.15 K, bond dissociation enthalpies in kcal/mol, ±0.6 kcal/mol)

C=CC(N)C(=O)NCC(=O)OC + hydrogen chloride, Cl -> C=CC(N)Cl + COC(=O)CNC=O; broken C-C in C=CC(N)C(=O)NCC(=O)OC 67.4, Cl-H in hydrogen chloride, Cl 103.0; formed C-Cl in C=CC(N)Cl 67.1, C-H in COC(=O)CNC=O 94.9; ΔH 170.4 - 162.0 = 8.4 kcal/mol

C=CC(N)C(=O)NCC(C)C + chlorine, ClCl -> hydrogen chloride, Cl + C=CC(N)C(=O)NCC(C)(C)Cl; broken H-C in C=CC(N)C(=O)NCC(C)C 97.5, Cl-Cl in chlorine, ClCl 57.8; formed H-Cl in hydrogen chloride, Cl 103.0, C-Cl in C=CC(N)C(=O)NCC(C)(C)Cl 87.0; ΔH 155.3 - 190.0 = -34.7 kcal/mol